Calculated geometry (isolated molecules, Å, at the energy minimum)

28
C9H17NO
C -2.202 0.792 0.180
H -1.016 -0.923 -0.324
H 2.977 -0.567 0.274
H -0.867 0.325 -2.557
C -0.230 -0.233 1.542
H -2.613 2.388 -1.259
C -2.303 1.344 -1.264
H 2.267 0.909 0.898
H -2.153 1.613 0.899
O 2.227 -2.911 1.032
H 2.411 -3.240 0.150
H 0.359 -2.696 1.498
H -0.122 0.713 2.082
H -3.046 0.798 -1.844
C 1.352 0.235 -0.929
H 1.661 -0.897 2.345
N 0.980 -2.213 0.856
H -0.581 2.057 -2.453
C -0.880 0.032 0.196
H 1.193 -0.705 -1.464
C 1.160 -0.852 1.371
H 1.998 0.859 -1.549
H -3.055 0.172 0.453
H -0.852 -0.882 2.167
C 0.011 0.899 -0.686
H 0.183 1.842 -0.147
C 2.032 -0.042 0.414
C -0.891 1.183 -1.881

Structure: ON[C@H]1CC[C@H]2CCC[C@@H]2C1

28
C9H17NO
C -0.368 -0.429 0.800
H -0.534 2.219 -1.433
C -2.692 -0.206 1.452
C 1.776 -0.176 -0.433
H 0.042 0.175 1.621
H 2.228 0.383 0.398
H -1.905 1.827 1.311
C -2.236 1.032 0.639
C -1.543 -1.238 1.334
H 0.382 -1.793 -0.680
N 2.807 -0.929 -1.142
H -3.031 1.442 0.018
H 1.270 -1.846 0.843
H 3.179 -1.619 -0.496
H -2.877 0.059 2.492
H 1.856 1.522 -1.739
H 0.744 0.256 -2.246
C 0.772 -1.176 0.135
C -1.044 0.534 -0.170
H -1.800 -2.013 0.608
C -0.057 1.548 -0.716
H 0.311 2.170 0.107
H -1.326 -1.736 2.279
O 3.931 -0.052 -1.351
H -3.622 -0.615 1.061
H -1.420 -0.067 -1.010
C 1.109 0.815 -1.380
H 4.049 -0.086 -2.302

Structure: ON[C@H]1CC[C@@H]2CCC[C@H]2C1

28
C9H17NO
C 0.058 -1.425 -0.227
H -0.147 -2.777 -1.891
H 0.185 2.608 3.690
C 0.619 0.091 1.709
O 0.175 2.836 2.758
C 0.568 -2.037 -1.531
C -0.271 1.188 1.151
H 0.334 1.842 0.511
H 1.835 -1.543 0.980
C -0.244 0.257 -1.930
H 1.675 -0.508 -2.634
H -1.826 -0.923 -1.100
H 1.426 0.537 2.290
N -0.855 1.973 2.237
H -1.509 2.629 1.822
H -2.080 0.071 1.052
H 0.366 1.101 -1.606
H -0.962 0.646 -2.651
H -0.435 -2.170 0.404
H 0.312 -1.155 -3.514
C -1.422 0.592 0.351
C 1.176 -0.770 0.581
H 1.525 -2.544 -1.406
H 1.791 -0.149 -0.078
H -2.012 1.391 -0.108
C 0.649 -0.856 -2.524
C -0.952 -0.383 -0.725
H 0.020 -0.523 2.389

Structure: ON[C@H]1CC[C@@H]2CCC[C@@H]2C1

27
C8H16N2O
H -0.180 0.475 2.063
H 1.304 -2.640 0.312
H 0.687 -4.252 -1.538
H 0.766 3.041 -0.732
H -1.669 -2.324 0.026
O 0.230 -3.804 -0.824
C 1.023 2.076 1.205
H -2.364 -0.176 -0.899
C -1.036 -1.454 0.195
H -2.605 -0.109 0.836
H -0.019 1.063 -1.857
C 1.156 2.106 -0.328
N 0.957 -0.309 -0.557
C 0.116 -1.466 -0.794
N 1.014 -2.611 -0.662
C 0.274 0.960 -0.803
H 1.774 -0.377 -1.152
H -0.612 -1.539 1.199
H 1.835 1.499 1.640
H 1.072 3.078 1.628
C -1.839 -0.164 0.060
C -0.333 1.390 1.493
H 2.188 2.004 -0.665
C -0.943 1.069 0.117
H -1.516 1.938 -0.219
H -1.002 2.023 2.074
H -0.282 -1.501 -1.820

Structure: ON[C@H]1CC[C@H]2CCC[C@H]2N1

27
C8H16N2O
H 1.551 -2.394 1.772
H -2.674 0.038 -0.169
H 0.214 2.573 -0.864
O 2.134 -0.781 2.686
C -0.669 -0.017 -0.945
H -0.977 -1.842 0.130
C -0.467 -1.509 -0.778
H 1.504 -0.413 3.308
H 1.513 -1.559 -1.624
C -1.888 2.043 -0.548
H -2.078 2.698 -1.397
H 1.887 1.005 0.931
H 2.808 -1.034 0.312
C -2.083 0.551 -0.930
C 1.722 -0.927 0.393
H -2.598 0.427 -1.881
H -0.318 2.822 0.799
N 1.284 -1.415 1.711
H -0.161 0.306 -1.863
H -0.488 0.398 1.130
C -0.420 2.174 -0.071
H -2.583 2.334 0.238
C -0.009 0.736 0.198
H 1.224 -2.839 -0.457
N 1.421 0.477 0.204
H -0.887 -2.070 -1.615
C 1.035 -1.784 -0.669

Structure: ON[C@H]1CC[C@H]2CCC[C@@H]2N1

31
C10H19NO
H 1.325 -1.787 1.653
H -0.739 -3.122 -0.154
C 0.255 0.497 0.244
H 0.414 0.426 1.323
O 2.113 2.958 -0.252
H -0.021 2.567 0.856
H -2.374 1.113 0.990
H 1.529 -3.315 0.829
C -0.480 -2.605 0.775
H 2.372 0.251 0.074
C -1.067 -0.240 -0.063
H -1.268 -0.965 1.929
C 1.480 -0.099 -0.450
C -2.123 0.863 -0.045
H 1.541 0.289 -1.467
H -1.321 1.851 -1.780
C -0.017 2.000 -0.080
H -3.045 0.574 -0.549
H -0.720 -3.295 1.587
H 0.902 -1.980 -1.343
C -1.364 -1.369 0.916
H -1.021 -0.643 -1.082
C 1.027 -2.348 0.762
H 2.531 -1.935 -0.728
N 0.934 2.607 -1.002
C -1.413 2.035 -0.706
H 0.558 3.514 -1.263
H -2.408 -1.676 0.804
C 1.508 -1.630 -0.503
H 2.803 2.473 -0.710
H -1.912 2.993 -0.565

Structure: ON[C@H]1CC[C@@H]2CCCCC[C@H]21